## Molecules in contact, computed (isolated molecules, best geometry found, against the relaxed molecules far apart, ±0.4 kJ/mol)

pair: energy gained on contact (kJ/mol) | closest contact
- O=CF with O (water): 20.5 | O···H 2.20 Å